Electron affinities of radicals (computed, gas phase, 298.15 K, ±0.02 eV)

radical: anion, electron affinity (eV)
C=CN1CC[C](C=O)C1: C=CN1CC[C-](C=O)C1, 1.847
C=CN1CCC(C[NH])C1: C=CN1CCC(C[NH-])C1, 1.045
C=CN1CCC(C[O])C1: C=CN1CCC(C[O-])C1, 2.170